**Computed conformers of c1ncc2cnc3c(c2n1)CCCC3 (isolated molecules, atoms numbered as in the SMILES, hydrogens last, from a machine-learned potential, ±0.4 kJ/mol)**

conformer,shape,ΔE (kJ/mol)
1,differs in other angles,0.00
2,differs in other angles,14.88